Calculated dissociation curves (isolated molecules, molecules kept rigid in the shapes that they have in contact, zero with the same shapes far apart, from a machine-learned potential, ±0.4 kJ/mol):

**NC(N)=O (urea) and c1ccc2ccccc2c1 (naphthalene), N···C**

distance (Å): interaction energy (kJ/mol)
- 3.14: -15.2
- 3.34: -24.4
- 3.54: -26.5
- 3.74: -25.1
- 3.94: -22.5
- 4.24: -18.1
- 4.54: -14.2
- 5.04: -9.5
- 5.54: -6.5
- 6.54: -3.2
- 7.54: -1.8
- 9.54: -0.7

**CS (methanethiol) and c1cc[nH]c1 (pyrrole), S···N**

- 3.04: -10.2
- 3.24: -18.4
- 3.44: -20.3
- 3.64: -19.2
- 3.84: -16.9
- 4.14: -13.1
- 4.44: -9.9
- 4.94: -6.1
- 5.44: -3.8
- 6.44: -1.6
- 7.44: -0.8
- 9.44: -0.3